Enthalpies of isomers (calculated, isolated molecules, 298.15 K, ±0.3 kcal/mol)

C14H23N4P

| isomer | ΔH relative to the lowest isomer listed (kcal/mol) |
| --- | --- |
| CNc1cnccc1/C(=N/[C@@H]1CCCNC1)P(C)C | 2.5 |
| CNc1cnccc1/C(=N\[C@@H]1CCCNC1)P(C)C | 0.0 |

C5H8F2O2Si

| isomer | ΔH relative to the lowest isomer listed (kcal/mol) |
| --- | --- |
| O=C1OC[C@@H]([SiH3])[C@H]1C(F)F | 1.3 |
| O=C1OC[C@@H]([SiH3])[C@@H]1C(F)F | 0.0 |

C16H23NO

| isomer | ΔH relative to the lowest isomer listed (kcal/mol) |
| --- | --- |
| c1ccc(CO[C@@H]2CCC[C@H]3CNC[C@H]3C2)cc1 | 2.0 |
| c1ccc(CO[C@@H]2CCC[C@H]3CNC[C@@H]3C2)cc1 | 0.9 |
| c1ccc(CO[C@@H]2CCC[C@@H]3CNC[C@H]3C2)cc1 | 0.5 |
| c1ccc(CO[C@@H]2CCC[C@@H]3CNC[C@@H]3C2)cc1 | 0.0 |

C12H11F3O3

| isomer | ΔH relative to the lowest isomer listed (kcal/mol) |
| --- | --- |
| Cc1ccc(C(=O)/C=C\[C@@H](O)OC(F)(F)F)cc1 | 0.2 |
| Cc1ccc(C(=O)/C=C/[C@@H](O)OC(F)(F)F)cc1 | 0.0 |

C5H9NO2

| isomer | ΔH relative to the lowest isomer listed (kcal/mol) |
| --- | --- |
| C/N=C(\C=O)COC | 3.7 |
| C/N=C(/C=O)COC | 0.0 |

C13H19N5O5S

| isomer | ΔH relative to the lowest isomer listed (kcal/mol) |
| --- | --- |
| O=C(O[C@@H]1C[C@@H]2S[C@@H]3CCO[C@H]3C[C@H]2NCN1)[C@H](O)c1nnno1 | 3.4 |
| O=C(O[C@@H]1C[C@H]2S[C@@H]3CCO[C@H]3C[C@H]2NCN1)[C@@H](O)c1nnno1 | 3.0 |
| O=C(O[C@@H]1C[C@@H]2S[C@@H]3CCO[C@H]3C[C@H]2NCN1)[C@@H](O)c1nnno1 | 2.1 |
| O=C(O[C@@H]1C[C@@H]2S[C@@H]3CCO[C@@H]3C[C@H]2NCN1)[C@H](O)c1nnno1 | 0.0 |